Computed conformers (isolated molecules, atoms numbered as in the SMILES, hydrogens last, ±0.004 eV):

C=C[C@@H](N/C=C\NC(C)=O)OC(C)=O:

| conformer | shape | ΔE (eV) |
| --- | --- | --- |
| 1 | C1-C2-C3-N4 -129°; C2-C3-N4-C5 60°; C3-N4-C5-C6 170°; C5-C6-N7-C8 -171°; C6-N7-C8-C9 -174° | 0.000 |
| 2 | C1-C2-C3-N4 136°; C2-C3-N4-C5 -174°; C3-N4-C5-C6 -172°; C5-C6-N7-C8 39°; C6-N7-C8-C9 179°; hydrogen bond N4-H···O10 1.86 Å | 0.014 |
| 3 | C1-C2-C3-N4 118°; C2-C3-N4-C5 61°; C3-N4-C5-C6 -105°; C5-C6-N7-C8 178°; C6-N7-C8-C9 178° | 0.018 |
| 4 | C1-C2-C3-N4 12°; C2-C3-N4-C5 -174°; C3-N4-C5-C6 89°; C5-C6-N7-C8 -178°; C6-N7-C8-C9 179° | 0.069 |
| 5 | C1-C2-C3-N4 135°; C2-C3-N4-C5 -177°; C3-N4-C5-C6 133°; C5-C6-N7-C8 178°; C6-N7-C8-C9 -179° | 0.078 |

C=C[C@@H](N/C=C/NC(C)=O)[N+](=O)[O-]:

| conformer | shape | ΔE (eV) |
| --- | --- | --- |
| 1 | C1-C2-C3-N4 15°; C2-C3-N4-C5 -175°; C3-N4-C5-C6 9°; C5-C6-N7-C8 -176°; C6-N7-C8-C9 -176° | 0.000 |
| 2 | C1-C2-C3-N4 14°; C2-C3-N4-C5 -169°; C3-N4-C5-C6 -129°; C5-C6-N7-C8 -3°; C6-N7-C8-C9 180° | 0.001 |
| 3 | C1-C2-C3-N4 136°; C2-C3-N4-C5 -177°; C3-N4-C5-C6 9°; C5-C6-N7-C8 -175°; C6-N7-C8-C9 -178° | 0.016 |
| 4 | C1-C2-C3-N4 133°; C2-C3-N4-C5 -179°; C3-N4-C5-C6 6°; C5-C6-N7-C8 166°; C6-N7-C8-C9 4° | 0.049 |